## Calculated reaction enthalpies from bond strengths (isolated molecules, 298.15 K, bond dissociation enthalpies in kcal/mol, ±0.6 kcal/mol)

CCc1cccc(NCC(C)(C)C)c1 + hydrogen peroxide (OO) → CC(C)(C)CNc1cccc(CO)c1 + methanol (CO): ΔH -45.9 kcal/mol
  broken: C-C in CCc1cccc(NCC(C)(C)C)c1 77.3, O-O in hydrogen peroxide (OO) 50.1
  formed: C-O in CC(C)(C)CNc1cccc(CO)c1 81.5, C-O in methanol (CO) 91.8

CCc1cccc(NCCN)c1 + hydrogen chloride (Cl) → CCc1cccc(NCCl)c1 + methylamine (CN): ΔH 6.8 kcal/mol
  broken: C-C in CCc1cccc(NCCN)c1 75.3, Cl-H in hydrogen chloride (Cl) 103.0
  formed: C-Cl in CCc1cccc(NCCl)c1 78.8, C-H in methylamine (CN) 92.7

CCc1cccc(NCCO)c1 + methane (C) → CCc1cccc(C)c1 + ethanolamine (NCCO): ΔH 1.1 kcal/mol
  broken: C-N in CCc1cccc(NCCO)c1 99.6, C-H in methane (C) 104.7
  formed: C-C in CCc1cccc(C)c1 102.9, N-H in ethanolamine (NCCO) 100.3

CCc1cccc(NCCl)c1 + hydrogen bromide (Br) → bromomethane (CBr) + Cc1cccc(NCCl)c1: ΔH 5.1 kcal/mol
  broken: C-C in CCc1cccc(NCCl)c1 77.7, Br-H in hydrogen bromide (Br) 87.2
  formed: C-Br in bromomethane (CBr) 70.2, C-H in Cc1cccc(NCCl)c1 89.6

CCc1cccc(NCO)c1 + methane (C) → CC(C)c1cccc(NCO)c1 + hydrogen ([H][H]): ΔH 11.4 kcal/mol
  broken: C-H in CCc1cccc(NCO)c1 87.2, C-H in methane (C) 104.7
  formed: C-C in CC(C)c1cccc(NCO)c1 76.4, H-H in hydrogen ([H][H]) 104.1